## Electron affinities of radicals (calculated, isolated molecules, 298.15 K, machine-learned potential, ±0.5 kcal/mol)

{"radical": "NC([O])C[SiH3]", "anion": "NC([O-])C[SiH3]", "electron_affinity_kcal_per_mol": 53.7}
{"radical": "[NH]C(O)Cc1ccc(F)cc1", "anion": "[NH-]C(O)Cc1ccc(F)cc1", "electron_affinity_kcal_per_mol": 40.7}
{"radical": "NC([O])Cc1ccc(F)cc1", "anion": "NC([O-])Cc1ccc(F)cc1", "electron_affinity_kcal_per_mol": 57.0}
{"radical": "[NH]C(O)Cc1ccccc1", "anion": "[NH-]C(O)Cc1ccccc1", "electron_affinity_kcal_per_mol": 37.7}
{"radical": "NC([O])Cc1ccccc1", "anion": "NC([O-])Cc1ccccc1", "electron_affinity_kcal_per_mol": 54.3}
{"radical": "[NH]C(O)Cc1cccs1", "anion": "[NH-]C(O)Cc1cccs1", "electron_affinity_kcal_per_mol": 38.1}
{"radical": "NC([O])Cc1cccs1", "anion": "NC([O-])Cc1cccs1", "electron_affinity_kcal_per_mol": 57.9}